## Computed geometry and vibrations (isolated molecules, Å, at the energy minimum)

### C[S@](=O)[C@H]1C=CCC[C@@H]1CN, C8H15NOS

Harmonic vibrations (cm^-1): 65, 104, 123, 142, 194, 203, 245, 264, 292, 312, 319, 335, 360, 423, 471, 536, 581, 667, 691, 739, 785, 843, 880, 899, 942, 948, 958, 976, 986, 1000, 1015, 1064, 1086, 1096, 1108, 1145, 1167, 1214, 1239, 1247, 1259, 1290, 1319, 1329, 1361, 1377, 1385, 1393, 1420, 1430, 1455, 1477, 1483, 1500, 1503, 1665, 1696, 3013, 3015, 3026, 3030, 3039, 3046, 3064, 3071, 3089, 3147, 3151, 3160, 3171, 3492, 3588
Zero-point energy: 592.8 kJ/mol
Entropy at 298.15 K (vibrations below 60 cm^-1 counted as 60): 440.8 J/(mol K)
Rotational constants (GHz): 1.294, 0.863, 0.616

26
C[S@](=O)[C@H]1C=CCC[C@@H]1CN
H -1.1595 1.4274 1.9928
H -2.5195 -0.0509 0.8436
C 0.4702 0.1774 -0.7907
H 2.0478 -0.5783 1.6258
H 2.1504 -1.8187 0.3297
C 0.2690 -1.0367 -1.6519
C -0.8101 -1.8161 -1.5556
C 2.5370 -0.8698 0.6996
H -1.9405 -2.2917 0.1815
H -2.8895 -1.6552 -1.1370
H 0.2341 1.0827 -1.3610
N -0.4342 2.6271 0.4470
H -2.1311 0.6148 -0.7347
H -0.0954 -0.6831 1.0926
O 2.4690 1.7123 0.1410
C -1.8377 -0.1414 -0.0039
H -0.8017 3.3986 0.9850
H 0.5000 2.8933 0.1560
C -0.4102 0.1528 0.4588
H -0.8912 -2.6845 -2.1980
S 2.2639 0.4032 -0.5366
H 1.0360 -1.2639 -2.3841
H 3.6113 -0.9329 0.8498
C -0.3254 1.4359 1.2888
H 0.5982 1.4337 1.8722
C -1.9406 -1.5360 -0.6107

### C[S@](=O)[C@@H]1C=CCC[C@H]1CN, C8H15NOS

Harmonic vibrations (cm^-1): 48, 67, 114, 145, 160, 197, 211, 257, 259, 293, 316, 359, 398, 430, 451, 532, 575, 674, 699, 760, 792, 832, 854, 887, 928, 948, 955, 967, 984, 999, 1030, 1071, 1077, 1101, 1110, 1135, 1166, 1169, 1210, 1250, 1268, 1304, 1328, 1346, 1359, 1381, 1386, 1397, 1432, 1436, 1458, 1474, 1482, 1499, 1519, 1659, 1691, 2976, 3017, 3032, 3042, 3044, 3064, 3066, 3070, 3086, 3150, 3154, 3159, 3177, 3503, 3593
Zero-point energy: 591.9 kJ/mol
Entropy at 298.15 K (vibrations below 60 cm^-1 counted as 60): 449.6 J/(mol K)
Rotational constants (GHz): 1.236, 0.791, 0.637

26
C[S@](=O)[C@@H]1C=CCC[C@H]1CN
H -0.8366 -0.3775 2.8286
H -1.6181 2.6247 -1.0288
H -1.0837 3.5217 0.2181
C 0.4487 0.0643 -0.5045
C -1.2356 1.5256 0.6514
H -0.6303 -2.0799 2.5249
H 2.2953 0.1969 -2.6129
H 2.4261 -0.1590 0.4740
N -0.9648 2.6374 -0.2557
H -2.4440 -0.9165 1.1101
H 0.7660 0.9991 -0.9714
H -0.5564 1.6173 1.5009
C -1.0067 0.1934 -0.0569
C -0.5152 -1.0958 2.0674
C -1.3941 -0.9931 0.8240
O -0.3609 -0.6406 -2.9452
H -2.2577 1.5235 1.0504
S 0.5010 -1.1727 -1.8593
H -1.2914 -1.9100 0.2401
C 1.3659 -0.3304 0.6094
C 0.9310 -0.8521 1.7611
C 2.1943 -0.8595 -2.3695
H 2.3626 -1.4663 -3.2555
H 2.8830 -1.1543 -1.5807
H -1.6298 0.1872 -0.9563
H 1.6516 -1.0833 2.5364

### C[S@](=O)[C@@H]1C=CCC[C@@H]1CN, C8H15NOS

Harmonic vibrations (cm^-1): 56, 102, 142, 175, 186, 225, 236, 250, 286, 308, 321, 359, 398, 434, 480, 510, 542, 659, 701, 744, 770, 843, 890, 904, 947, 951, 954, 971, 988, 1004, 1057, 1061, 1083, 1089, 1112, 1160, 1167, 1190, 1225, 1243, 1272, 1297, 1324, 1330, 1353, 1379, 1389, 1395, 1426, 1433, 1462, 1472, 1480, 1499, 1508, 1670, 1693, 2990, 3017, 3018, 3034, 3045, 3050, 3064, 3067, 3082, 3151, 3156, 3164, 3182, 3485, 3582
Zero-point energy: 593.3 kJ/mol
Entropy at 298.15 K (vibrations below 60 cm^-1 counted as 60): 438.5 J/(mol K)
Rotational constants (GHz): 1.184, 0.946, 0.620

26
C[S@](=O)[C@@H]1C=CCC[C@@H]1CN
C -0.9947 1.3011 -0.9114
C -1.6350 -1.0645 -1.4430
C -1.9750 0.3822 -1.6307
C 0.0512 -0.6015 0.3344
H 3.2302 -2.1720 -0.6775
H -1.4178 2.3027 -0.8194
H -2.1854 -1.7863 -2.0346
H 1.9206 -2.6752 0.4212
O 2.6001 0.0420 0.8621
H 1.6233 -2.5542 -1.3498
S 1.7689 -0.4015 -0.2916
H 0.9961 2.1476 0.7000
N 0.5230 1.2615 2.5888
C 0.1390 1.7912 1.2841
C 2.1584 -2.1427 -0.4982
H -1.5645 0.5536 1.0182
H -0.0801 1.3978 -1.5021
H -2.9897 0.5478 -1.2550
H -2.0094 0.6154 -2.6966
H -0.5220 2.6464 1.4345
H 0.1986 -1.0513 1.3200
H 0.7010 2.0225 3.2289
H 1.3982 0.7597 2.4821
C -0.6390 0.7616 0.4707
C -0.7320 -1.5096 -0.5639
H -0.5642 -2.5744 -0.4713

### C[S@](=O)[C@H]1C=CCC[C@H]1F, C7H11FOS

Harmonic vibrations (cm^-1): 55, 86, 168, 176, 207, 229, 264, 305, 351, 378, 441, 446, 494, 554, 675, 707, 748, 764, 872, 904, 956, 959, 979, 992, 999, 1059, 1072, 1079, 1104, 1142, 1162, 1221, 1243, 1266, 1325, 1335, 1339, 1376, 1380, 1413, 1424, 1462, 1471, 1486, 1507, 1696, 3024, 3043, 3050, 3055, 3060, 3081, 3114, 3151, 3171, 3180, 3210
Zero-point energy: 451.0 kJ/mol
Entropy at 298.15 K (vibrations below 60 cm^-1 counted as 60): 413.4 J/(mol K)
Rotational constants (GHz): 1.739, 1.005, 0.725

21
C[S@](=O)[C@H]1C=CCC[C@H]1F
H 0.5387 3.1094 -2.3451
H -0.6507 -0.7636 3.1125
H -1.3467 -2.2863 -0.8959
H 0.9122 1.3796 -2.6137
C -0.4668 -0.7407 2.0458
C -1.1354 -1.7880 1.2066
H -2.1695 -1.9117 1.5295
H 1.0318 -1.7269 -0.3909
C 0.2969 -0.9557 -0.6344
C 0.6772 0.3193 0.0975
H 1.7413 0.5353 -0.0214
H -1.8030 -0.6315 -0.4914
C -1.0907 -1.4288 -0.2753
F 0.3775 -0.7596 -2.0152
S -0.2035 1.8132 -0.5421
H -0.6495 -2.7538 1.3748
C 0.3359 0.2064 1.5543
H 0.7616 0.9566 2.2042
H 1.9027 2.3620 -1.4772
O 0.0284 2.8718 0.4716
C 0.9114 2.1929 -1.8942

### C[S@](=O)[C@H]1C=CCC[C@H]1OC(F)(F)F, C8H11F3O2S

Harmonic vibrations (cm^-1): 28, 46, 56, 79, 112, 158, 198, 212, 233, 256, 284, 320, 346, 368, 440, 455, 490, 501, 545, 622, 632, 668, 691, 706, 753, 769, 878, 887, 916, 952, 960, 988, 994, 999, 1060, 1074, 1082, 1104, 1138, 1163, 1187, 1221, 1235, 1268, 1279, 1318, 1329, 1338, 1346, 1378, 1383, 1422, 1430, 1461, 1471, 1486, 1506, 1697, 3024, 3052, 3053, 3061, 3068, 3081, 3115, 3153, 3172, 3179, 3213
Zero-point energy: 497.0 kJ/mol
Entropy at 298.15 K (vibrations below 60 cm^-1 counted as 60): 492.1 J/(mol K)
Rotational constants (GHz): 0.838, 0.500, 0.360

25
C[S@](=O)[C@H]1C=CCC[C@H]1OC(F)(F)F
H 0.0416 -2.8845 -2.0937
C -0.7109 -0.2985 0.0128
H 0.7266 -0.9702 -3.5153
H -1.3934 -1.9050 -2.2577
H 2.4974 1.7192 2.4284
H 1.4087 1.0274 -2.3680
H 0.1255 1.6658 -0.3631
C -0.3816 -1.9117 -1.8415
C -1.9434 0.5299 1.8403
O 3.0176 1.1134 -0.2510
F -1.9407 0.5875 3.1603
H -1.6319 0.0211 -0.4793
S 1.9652 0.4442 0.5523
H 1.2745 2.5486 1.4338
H 0.5119 -2.0418 0.1221
F -1.8977 1.7842 1.3661
C 0.7927 0.2979 -1.8639
C 0.4150 0.6165 -0.4468
C 1.5723 1.5971 1.8700
H 0.7956 1.1875 2.5084
F -3.1138 0.0191 1.4433
O -0.9005 -0.2056 1.4472
H -1.2202 -2.3684 0.1068
C -0.4380 -1.7475 -0.3267
C 0.4277 -0.8262 -2.4848

### C[S@](=O)[C@H]1C=CCC[C@@H]1OC(F)(F)F, C8H11F3O2S

Harmonic vibrations (cm^-1): 30, 42, 67, 73, 116, 164, 186, 216, 232, 264, 268, 321, 358, 374, 417, 457, 468, 502, 535, 625, 635, 661, 690, 702, 762, 780, 880, 884, 929, 950, 958, 984, 1000, 1016, 1052, 1083, 1103, 1110, 1124, 1175, 1186, 1212, 1222, 1265, 1268, 1301, 1318, 1336, 1345, 1378, 1389, 1418, 1429, 1453, 1470, 1488, 1505, 1699, 3026, 3037, 3049, 3055, 3061, 3081, 3121, 3155, 3172, 3185, 3201
Zero-point energy: 496.6 kJ/mol
Entropy at 298.15 K (vibrations below 60 cm^-1 counted as 60): 492.4 J/(mol K)
Rotational constants (GHz): 0.786, 0.518, 0.344

25
C[S@](=O)[C@H]1C=CCC[C@@H]1OC(F)(F)F
C 0.2755 0.2717 -0.4626
H -0.8094 -0.3852 -2.1724
H -2.2061 1.5854 -2.4319
O 1.4149 -0.5922 -0.7047
C -1.5834 1.5267 -1.5387
H -0.7294 -1.5011 0.2464
H 0.2806 0.9640 -2.4890
C -0.6507 -0.4414 0.5067
H 1.4638 -1.9193 3.1808
C -2.4127 1.1020 -0.3648
C -2.0065 0.2043 0.5350
F 2.6513 0.9801 -1.6954
C 2.6037 0.0144 -0.7710
F 2.9487 0.5879 0.3910
O -1.1456 -0.7933 3.1096
S -0.0163 -0.3763 2.2431
F 3.5168 -0.8932 -1.0666
C -0.4318 0.5582 -1.7737
H 1.8840 -1.6242 1.4703
H -2.6425 -0.0849 1.3600
H -1.1988 2.5371 -1.3710
C 1.0750 -1.7976 2.1728
H 0.4859 -2.6684 1.8922
H -3.3953 1.5425 -0.2540
H 0.6281 1.2029 -0.0118